Bond dissociation enthalpies of Cc1ccc(C2CC2)s1 (calculated, isolated molecules, 298.15 K, ±2 kJ/mol)

bond: radicals formed; bond dissociation enthalpy (kJ/mol)
C-C: Cc1cc[c]s1 + [CH]1CC1; 489.4
C-H: Cc1c[c]c(C2CC2)s1 + hydrogen atom, [H]; 481.4
C-H: Cc1[c]cc(C2CC2)s1 + hydrogen atom, [H]; 481.2
C-H: Cc1ccc(C2[CH]C2)s1 + hydrogen atom, [H]; 456.2
C-C: methyl radical, [CH3] + [c]1ccc(C2CC2)s1; 451.1
C-H: Cc1ccc([C]2CC2)s1 + hydrogen atom, [H]; 394.9
C-H: [CH2]c1ccc(C2CC2)s1 + hydrogen atom, [H]; 361.6